Heats of reaction (calculated, isolated molecules, 298.15 K, ±0.6 kcal/mol)

| reaction | type | ΔH (kcal/mol) |
| --- | --- | --- |
| C=Cc1nc(CC)co1 + hydrogen bromide, Br = CCc1coc(C(C)Br)n1 | addition of hydrogen bromide to the C=C bond | -14.8 |
| C=Cc1nc(CC)co1 + nitric acid, O[N+](=O)[O-] = C=Cc1nc(CC)c([N+](=O)[O-])o1 + water, O | nitration of the aromatic ring with nitric acid | -24.7 |
| C=Cc1nc(CC)co1 + 1,3-butadiene, C=CC=C = CCc1coc(C2CC=CCC2)n1 | Diels-Alder reaction with 1,3-butadiene | -37.9 |
| C=Cc1nc(CC)co1 + hydrogen bromide, Br = CCc1coc(CCBr)n1 | addition of hydrogen bromide to the C=C bond | -14.1 |
| C=Cc1nc(CC)co1 + hydrogen chloride, Cl = CCc1coc(C(C)Cl)n1 | addition of hydrogen chloride to the C=C bond | -12.3 |
| C=Cc1nc(CC)co1 + chlorine, ClCl = C=Cc1nc(C(C)Cl)co1 + hydrogen chloride, Cl | chlorination of a saturated carbon | -29.8 |
| C=Cc1nc(CC)co1 + hydrogen, [H][H] = CCc1coc(CC)n1 | hydrogenation of the C=C bond | -28.7 |
| C=Cc1nc(CC)co1 + methane, C = ethylene, C=C + CCc1coc(C)n1 | exchange of groups with methane | 6.2 |
| C=Cc1nc(CN)co1 + bromine, BrBr = NCc1coc(C(Br)CBr)n1 | addition of bromine to the C=C bond | -24.2 |
| C=Cc1nc(CN)co1 + hydrogen chloride, Cl = CC(Cl)c1nc(CN)co1 | addition of hydrogen chloride to the C=C bond | -12.1 |
| C=Cc1nc(CN)co1 + hydrogen chloride, Cl = NCc1coc(CCCl)n1 | addition of hydrogen chloride to the C=C bond | -12.2 |
| C=Cc1nc(CN)co1 + 1,3-butadiene, C=CC=C = NCc1coc(C2CC=CCC2)n1 | Diels-Alder reaction with 1,3-butadiene | -37.3 |
| C=Cc1nc(CN)co1 + water, O = CC(O)c1nc(CN)co1 | addition of water to the C=C bond | -9.3 |
| C=Cc1nc(CN)co1 + nitric acid, O[N+](=O)[O-] = C=Cc1nc(CN)c([N+](=O)[O-])o1 + water, O | nitration of the aromatic ring with nitric acid | -23.8 |
| C=Cc1nc(CN)co1 + methane, C = ethylene, C=C + Cc1nc(CN)co1 | exchange of groups with methane | 6.1 |
| C=Cc1nc(CN)co1 + hydrogen bromide, Br = CC(Br)c1nc(CN)co1 | addition of hydrogen bromide to the C=C bond | -14.7 |
| C=Cc1nc(Cc2ccccc2)co1 + hydrogen chloride, Cl = ClCCc1nc(Cc2ccccc2)co1 | addition of hydrogen chloride to the C=C bond | -12.1 |
| C=Cc1nc(Cc2ccccc2)co1 + chlorine, ClCl = C=Cc1nc(Cc2ccccc2Cl)co1 + hydrogen chloride, Cl | chlorination of the aromatic ring | -29.6 |
| C=Cc1nc(Cc2ccccc2)co1 + bromine, BrBr = BrCC(Br)c1nc(Cc2ccccc2)co1 | addition of bromine to the C=C bond | -23.6 |
| C=Cc1nc(Cc2ccccc2)co1 + chlorine, ClCl = C=Cc1nc(C(Cl)c2ccccc2)co1 + hydrogen chloride, Cl | chlorination of a saturated carbon | -26.8 |
| C=Cc1nc(Cc2ccccc2)co1 + 1,3-butadiene, C=CC=C = C1=CCC(c2nc(Cc3ccccc3)co2)CC1 | Diels-Alder reaction with 1,3-butadiene | -37.9 |
| C=Cc1nc(Cc2ccccc2)co1 + methane, C = ethylene, C=C + Cc1nc(Cc2ccccc2)co1 | exchange of groups with methane | 6.2 |
| C=Cc1nc(Cc2ccccc2)co1 + hydrogen bromide, Br = CC(Br)c1nc(Cc2ccccc2)co1 | addition of hydrogen bromide to the C=C bond | -14.1 |
| C=Cc1nc(Cc2ccccc2)co1 + nitric acid, O[N+](=O)[O-] = C=Cc1nc(Cc2ccccc2)c([N+](=O)[O-])o1 + water, O | nitration of the aromatic ring with nitric acid | -24.4 |
| C=Cc1nc(Cl)co1 + hydrogen chloride, Cl = ClCCc1nc(Cl)co1 | addition of hydrogen chloride to the C=C bond | -12.3 |
| C=Cc1nc(Cl)co1 + hydrogen, [H][H] = CCc1nc(Cl)co1 | hydrogenation of the C=C bond | -28.8 |
| C=Cc1nc(Cl)co1 + bromine, BrBr = Clc1coc(C(Br)CBr)n1 | addition of bromine to the C=C bond | -23.6 |
| C=Cc1nc(Cl)co1 + nitric acid, O[N+](=O)[O-] = C=Cc1nc(Cl)c([N+](=O)[O-])o1 + water, O | nitration of the aromatic ring with nitric acid | -20.8 |
| C=Cc1nc(Cl)co1 + water, O = CC(O)c1nc(Cl)co1 | addition of water to the C=C bond | -9.1 |
| C=Cc1nc(Cl)co1 + 1,3-butadiene, C=CC=C = Clc1coc(C2CC=CCC2)n1 | Diels-Alder reaction with 1,3-butadiene | -37.9 |
| C=Cc1nc(Cl)co1 + hydrogen bromide, Br = CC(Br)c1nc(Cl)co1 | addition of hydrogen bromide to the C=C bond | -14.5 |
| C=Cc1nc(Cl)co1 + methane, C = ethylene, C=C + Cc1nc(Cl)co1 | exchange of groups with methane | 5.9 |